Conformers (computed, isolated molecules, atoms numbered as in the SMILES, hydrogens last, from a machine-learned potential, ±0.4 kJ/mol)

CO[C@@]1(/C=C\c2cc(C=O)c[nH]2)c2nc(N)oc2CC[C@H]1C:

| conformer | shape | energy above the lowest (kJ/mol) |
| --- | --- | --- |
| 1 | C1-O2-C3-C4 -70°; O2-C3-C4-C5 -27°; C4-C5-C6-C7 -180°; C7-C8-C9-O10 -180°; N14-C15-N16-H32 20°; hydrogen bond N12-H···O2 1.85 Å | 0.00 |
| 2 | C1-O2-C3-C4 55°; O2-C3-C4-C5 34°; C4-C5-C6-C7 -157°; C7-C8-C9-O10 0°; N14-C15-N16-H32 -155°; hydrogen bond N12-H···N14 1.95 Å | 0.53 |
| 3 | C1-O2-C3-C4 -52°; O2-C3-C4-C5 -52°; C4-C5-C6-C7 -170°; C7-C8-C9-O10 0°; N14-C15-N16-H32 -152°; hydrogen bond N12-H···O2 1.84 Å | 4.18 |
| 4 | C1-O2-C3-C4 44°; O2-C3-C4-C5 30°; C4-C5-C6-C7 -145°; C7-C8-C9-O10 0°; N14-C15-N16-H32 -157°; hydrogen bond N12-H···N14 1.94 Å | 10.95 |
| 5 | C1-O2-C3-C4 -74°; O2-C3-C4-C5 -177°; C4-C5-C6-C7 123°; C7-C8-C9-O10 -179°; N14-C15-N16-H32 24°; hydrogen bond N12-H···N14 2.13 Å | 15.53 |

C=C[C@H](C[C@H](C=C)[N+](=O)[O-])c1cccs1:

| conformer | shape | energy above the lowest (kJ/mol) |
| --- | --- | --- |
| 1 | C1-C2-C3-C4 1°; C2-C3-C4-C5 178°; C3-C4-C5-C6 -66°; C4-C5-C6-C7 123°; C4-C5-N8-O9 -116° | 0.00 |
| 2 | C1-C2-C3-C4 -111°; C2-C3-C4-C5 63°; C3-C4-C5-C6 179°; C4-C5-C6-C7 121°; C4-C5-N8-O9 58° | 2.49 |
| 3 | C1-C2-C3-C4 14°; C2-C3-C4-C5 68°; C3-C4-C5-C6 -179°; C4-C5-C6-C7 123°; C4-C5-N8-O9 58° | 4.60 |
| 4 | C1-C2-C3-C4 -108°; C2-C3-C4-C5 -73°; C3-C4-C5-C6 -173°; C4-C5-C6-C7 118°; C4-C5-N8-O9 60° | 6.64 |
| 5 | C1-C2-C3-C4 -110°; C2-C3-C4-C5 61°; C3-C4-C5-C6 -179°; C4-C5-C6-C7 0°; C4-C5-N8-O9 36° | 7.12 |

N#CCCCCC#N:

| conformer | shape | energy above the lowest (kJ/mol) |
| --- | --- | --- |
| 1 | C2-C3-C4-C5 53°; C3-C4-C5-C6 55°; C4-C5-C6-C7 53° | 0.00 |
| 2 | C2-C3-C4-C5 61°; C3-C4-C5-C6 180°; C4-C5-C6-C7 -61° | 0.21 |
| 3 | C2-C3-C4-C5 60°; C3-C4-C5-C6 178°; C4-C5-C6-C7 60° | 3.44 |
| 4 | C2-C3-C4-C5 64°; C3-C4-C5-C6 -178°; C4-C5-C6-C7 -176° | 4.90 |
| 5 | C2-C3-C4-C5 179°; C3-C4-C5-C6 -180°; C4-C5-C6-C7 180° | 5.53 |

C=CO[C@@H](C#CC)/C=C\C1CC1:

| conformer | shape | energy above the lowest (kJ/mol) |
| --- | --- | --- |
| 1 | C1-C2-O3-C4 1°; C2-O3-C4-C5 162°; O3-C4-C8-C9 131°; C8-C9-C10-C11 151° | 0.00 |
| 2 | C1-C2-O3-C4 -2°; C2-O3-C4-C5 73°; O3-C4-C8-C9 107°; C8-C9-C10-C11 -48° | 3.53 |
| 3 | C1-C2-O3-C4 -3°; C2-O3-C4-C5 73°; O3-C4-C8-C9 133°; C8-C9-C10-C11 117° | 3.88 |
| 4 | C1-C2-O3-C4 -179°; C2-O3-C4-C5 66°; O3-C4-C8-C9 132°; C8-C9-C10-C11 47° | 10.30 |
| 5 | C1-C2-O3-C4 -3°; C2-O3-C4-C5 74°; O3-C4-C8-C9 129°; C8-C9-C10-C11 -40° | 12.12 |

CC(C)(C)/C=C(/O)CN:

| conformer | shape | energy above the lowest (kJ/mol) |
| --- | --- | --- |
| 1 | C1-C2-C5-C6 -68°; C5-C6-O7-H20 -164°; C5-C6-C8-N9 144°; C6-C8-N9-H23 -78°; hydrogen bond O7-H···N9 2.01 Å | 0.00 |
| 2 | C1-C2-C5-C6 127°; C5-C6-O7-H20 163°; C5-C6-C8-N9 -144°; C6-C8-N9-H23 -161°; hydrogen bond O7-H···N9 1.98 Å | 3.31 |
| 3 | C1-C2-C5-C6 119°; C5-C6-O7-H20 -3°; C5-C6-C8-N9 115°; C6-C8-N9-H23 54° | 10.95 |
| 4 | C1-C2-C5-C6 -177°; C5-C6-O7-H20 -3°; C5-C6-C8-N9 116°; C6-C8-N9-H23 55° | 11.10 |

CC(C)(C)/C=C(\O)CN:

| conformer | shape | energy above the lowest (kJ/mol) |
| --- | --- | --- |
| 1 | C1-C2-C5-C6 179°; C5-C6-O7-H20 164°; C5-C6-C8-N9 -142°; C6-C8-N9-H23 -162°; hydrogen bond O7-H···N9 2.05 Å | 0.00 |
| 2 | C1-C2-C5-C6 13°; C5-C6-O7-H20 164°; C5-C6-C8-N9 -141°; C6-C8-N9-H23 -163°; hydrogen bond O7-H···N9 2.04 Å | 4.80 |
| 3 | C1-C2-C5-C6 178°; C5-C6-O7-H20 3°; C5-C6-C8-N9 -119°; C6-C8-N9-H23 57° | 14.61 |
| 4 | C1-C2-C5-C6 -180°; C5-C6-O7-H20 0°; C5-C6-C8-N9 0°; C6-C8-N9-H23 59° | 17.14 |